**Bond strengths of CC(=O)NCC=Cc1cccc(NC(C)=O)c1 (calculated, gas phase, 298.15 K, machine-learned potential, ±0.6 kcal/mol)**

bond	radicals formed	bond dissociation enthalpy (kcal/mol)
C-C	[CH]=CCNC(C)=O + CC(=O)Nc1c[c]ccc1	119.3
C-H	CC(=O)NCC=Cc1cc[c]c(NC(C)=O)c1 + [H]	113.6
C-H	CC(=O)NCC=Cc1[c]ccc(NC(C)=O)c1 + [H]	113.5
C-H	CC(=O)NCC=Cc1c[c]cc(NC(C)=O)c1 + [H]	112.4
C-N	CC(=O)NCC=Cc1c[c]ccc1 + CC([NH])=O	112.3
C-H	CC(=O)NCC=Cc1[c]c(NC(C)=O)ccc1 + [H]	110.0
N-H	CC(=O)[N]CC=Cc1cccc(NC(C)=O)c1 + [H]	109.9
C-H	CC(=O)NC[C]=Cc1cccc(NC(C)=O)c1 + [H]	108.0
C-H	CC(=O)NCC=[C]c1cccc(NC(C)=O)c1 + [H]	103.4
C-H	[CH2]C(=O)Nc1cccc(C=CCNC(C)=O)c1 + [H]	100.3
C-N	C[C]=O + CC(=O)Nc1cccc(C=CC[NH])c1	99.4
C-H	[CH2]C(=O)NCC=Cc1cccc(NC(C)=O)c1 + [H]	99.0
C-C	[CH2]NC(C)=O + [CH]=Cc1cccc(NC(C)=O)c1	97.0
N-H	CC(=O)[N]c1cccc(C=CCNC(C)=O)c1 + [H]	96.7
C-C	[CH3] + CC(=O)Nc1cccc(C=CCN[C]=O)c1	88.8
C-C	CC(=O)NCC=Cc1cccc(N[C]=O)c1 + [CH3]	88.6
C-N	CC(=O)NCC=Cc1cccc([NH])c1 + C[C]=O	85.6
C-N	CC([NH])=O + [CH2]C=Cc1cccc(NC(C)=O)c1	78.7
C-H	CC(=O)N[CH]C=Cc1cccc(NC(C)=O)c1 + [H]	77.9